Conformers, computed (isolated molecules, atoms numbered as in the SMILES, hydrogens last, ±0.4 kJ/mol)

Cc1nc(C#N)c(NCO[C@H]2CC[C@H]3NCC[C@]32B(O)O)[nH]1:

conformer: shape | relative energy (kJ/mol)
1: C4-C7-N8-C9 -161°; C7-N8-C9-O10 56°; N8-C9-O10-C11 73°; C9-O10-C11-C12 133°; C17-C18-B19-O20 -28°; hydrogen bond N8-H···O21 2.09 Å | 0.00
2: C4-C7-N8-C9 -176°; C7-N8-C9-O10 -53°; N8-C9-O10-C11 -67°; C9-O10-C11-C12 123°; C17-C18-B19-O20 -60°; hydrogen bond N22-H···O10 2.21 Å | 14.68
3: C4-C7-N8-C9 -19°; C7-N8-C9-O10 -67°; N8-C9-O10-C11 163°; C9-O10-C11-C12 64°; C17-C18-B19-O20 75°; hydrogen bond O20-H···O10 2.12 Å | 20.56
4: C4-C7-N8-C9 -15°; C7-N8-C9-O10 -68°; N8-C9-O10-C11 175°; C9-O10-C11-C12 79°; C17-C18-B19-O20 13° | 23.92
5: C4-C7-N8-C9 -73°; C7-N8-C9-O10 -57°; N8-C9-O10-C11 162°; C9-O10-C11-C12 99°; C17-C18-B19-O20 -45° | 31.79

Cc1nc(C#N)c(NCO[C@H]2CC[C@@H]3NCC[C@@]32B(O)O)[nH]1:

1: C4-C7-N8-C9 -175°; C7-N8-C9-O10 54°; N8-C9-O10-C11 82°; C9-O10-C11-C12 95°; C17-C18-B19-O20 139° | 0.00
2: C4-C7-N8-C9 -178°; C7-N8-C9-O10 -54°; N8-C9-O10-C11 -68°; C9-O10-C11-C12 115°; C17-C18-B19-O20 122°; hydrogen bond N22-H···O10 2.26 Å | 9.27
3: C4-C7-N8-C9 -145°; C7-N8-C9-O10 -70°; N8-C9-O10-C11 -70°; C9-O10-C11-C12 163°; C17-C18-B19-O20 153°; hydrogen bond N22-H···O10 2.20 Å | 22.83
4: C4-C7-N8-C9 12°; C7-N8-C9-O10 58°; N8-C9-O10-C11 72°; C9-O10-C11-C12 89°; C17-C18-B19-O20 161° | 31.54
5: C4-C7-N8-C9 130°; C7-N8-C9-O10 62°; N8-C9-O10-C11 157°; C9-O10-C11-C12 62°; C17-C18-B19-O20 143°; hydrogen bond N22-H···O10 2.19 Å; hydrogen bond N22-H···O21 2.20 Å | 35.74

Cc1nc(C#N)oc1NC(C)C:

1: O7-C8-N9-C10 70°; C8-N9-C10-C11 65° | 0.00
2: O7-C8-N9-C10 46°; C8-N9-C10-C11 -177° | 0.05
3: O7-C8-N9-C10 -102°; C8-N9-C10-C11 -173° | 1.66
4: O7-C8-N9-C10 40°; C8-N9-C10-C11 60° | 1.96
5: O7-C8-N9-C10 146°; C8-N9-C10-C11 -60° | 2.70